Computed tautomeric equilibria (isolated molecules, 298.15 K, ±1.5 to 4 kJ/mol)

tautomer A	tautomer B	ΔH (A to B) (kJ/mol)	ΔG (A to B) (kJ/mol)
CN(C(O)=Nc1c[nH]cn1)c1nsnc1NC1CCCCCC1	CN(C(=O)Nc1c[nH]cn1)c1nsnc1NC1CCCCCC1	-34.3	-38.2
CN(C(=O)Nc1cnc[nH]1)c1nsnc1NC1CCCCCC1	CN(C(=O)Nc1c[nH]cn1)c1nsnc1NC1CCCCCC1	-10.1	-12.7
CN(C(=O)Nc1cnc[nH]1)c1ns[nH]c1=NC1CCCCCC1	CN(C(=O)Nc1c[nH]cn1)c1nsnc1NC1CCCCCC1	-86.9	-90.0
CN(C(=O)Nc1c[nH]cn1)c1ns[nH]c1=NC1CCCCCC1	CN(C(=O)Nc1c[nH]cn1)c1nsnc1NC1CCCCCC1	-90.4	-91.4
N=C(Br)C(O)NCCN	NCCNC(=O)C(N)Br	-101.0	-106.5
NCCN=C(O)C(N)Br	NCCNC(=O)C(N)Br	-45.6	-49.0
NCCNC(O)=C(N)Br	NCCNC(=O)C(N)Br	-119.4	-122.5
CCC(O)C(NN)C1(C)CN=C2ON=CC21	CCC(O)C(NN)C1(C)CNc2oncc21	-28.9	-29.7
CCC(O)C(NN)C1(C)CN=C2ONC=C21	CCC(O)C(NN)C1(C)CNc2oncc21	-50.5	-53.6
O=C1C=C2C=CCC(C(=O)O)=C2N1	O=C(O)c1cccc2cc(O)[nH]c12	-37.2	-36.6
O=C1Cc2cccc(C(=O)O)c2N1	O=C(O)c1cccc2cc(O)[nH]c12	49.2	49.0
O=C1CC2=CC=CC(C(=O)O)C2=N1	O=C(O)c1cccc2cc(O)[nH]c12	-111.9	-110.6
Cc1ccc(CC(C=CO)N(C)C)cc1	Cc1ccc(CC(CC=O)N(C)C)cc1	-10.5	-13.6
OC1=C(C(F)(F)F)CC(Cl)CC1	O=C1CCC(Cl)CC1C(F)(F)F	-28.5	-28.5
OC1=CCC(Cl)CC1C(F)(F)F	O=C1CCC(Cl)CC1C(F)(F)F	-38.6	-37.9
OC1=NC(=C(O)O)C(O)=N1	O=C1NC(=O)C(C(=O)O)N1	-142.7	-142.9
O=C1NC(=O)C(=C(O)O)N1	O=C1NC(=O)C(C(=O)O)N1	-43.3	-40.5
O=C1N=C(O)NC1=C(O)O	O=C1NC(=O)C(C(=O)O)N1	-107.6	-105.1
O=C(O)C1N=C(O)N=C1O	O=C1NC(=O)C(C(=O)O)N1	-106.9	-108.3
C=C(O)NCC(C)N	CC(=O)NCC(C)N	-102.2	-109.6
CC(O)=NCC(C)N	CC(=O)NCC(C)N	-48.4	-54.8
CSC(O)=CCc1ccccc1	CSC(=O)CCc1ccccc1	-87.9	-87.1
NCC1CC(F)=C(O)O1	NCC1CC(F)C(=O)O1	-119.0	-117.1
C=C(O)c1ccns1	CC(=O)c1ccns1	-47.7	-49.9
CC(C)=C1CC(=O)N=C(O)N1	CC(C)c1cc(=O)[nH]c(=O)[nH]1	-110.4	-105.9
CC(C)c1cc(=O)nc(O)[nH]1	CC(C)c1cc(=O)[nH]c(=O)[nH]1	-74.5	-74.9
CC(C)c1cc(=O)[nH]c(O)n1	CC(C)c1cc(=O)[nH]c(=O)[nH]1	-41.1	-42.1